# Conformers (computed, isolated molecules, atoms numbered as in the SMILES, hydrogens last, machine-learned potential, ±0.1 kcal/mol)

## C#CCCOC(=O)/C=C/F

| conformer | shape | ΔE (kcal/mol) |
| --- | --- | --- |
| 1 | C2-C3-C4-O5 175°; C3-C4-O5-C6 81°; C4-O5-C6-O7 0°; O5-C6-C8-C9 180° | 0.00 |
| 2 | C2-C3-C4-O5 -60°; C3-C4-O5-C6 -80°; C4-O5-C6-O7 -1°; O5-C6-C8-C9 178° | 0.31 |
| 3 | C2-C3-C4-O5 174°; C3-C4-O5-C6 81°; C4-O5-C6-O7 0°; O5-C6-C8-C9 0° | 0.48 |
| 4 | C2-C3-C4-O5 60°; C3-C4-O5-C6 80°; C4-O5-C6-O7 2°; O5-C6-C8-C9 5° | 0.54 |
| 5 | C2-C3-C4-O5 -65°; C3-C4-O5-C6 176°; C4-O5-C6-O7 1°; O5-C6-C8-C9 -180° | 0.60 |

## C#CCCOC(=O)/C=C/NC(C)=O

| conformer | shape | ΔE (kcal/mol) |
| --- | --- | --- |
| 1 | C2-C3-C4-O5 -175°; C3-C4-O5-C6 -81°; C4-O5-C6-O7 0°; O5-C6-C8-C9 -179°; C8-C9-N10-C11 -180° | 0.00 |
| 2 | C2-C3-C4-O5 -176°; C3-C4-O5-C6 -81°; C4-O5-C6-O7 -1°; O5-C6-C8-C9 -1°; C8-C9-N10-C11 179° | 0.19 |
| 3 | C2-C3-C4-O5 61°; C3-C4-O5-C6 79°; C4-O5-C6-O7 1°; O5-C6-C8-C9 179°; C8-C9-N10-C11 180° | 0.28 |
| 4 | C2-C3-C4-O5 180°; C3-C4-O5-C6 -180°; C4-O5-C6-O7 0°; O5-C6-C8-C9 -180°; C8-C9-N10-C11 -180° | 0.33 |
| 5 | C2-C3-C4-O5 -60°; C3-C4-O5-C6 -79°; C4-O5-C6-O7 -2°; O5-C6-C8-C9 -2°; C8-C9-N10-C11 -180° | 0.45 |

## C#CCCOC(=O)/C=C\NC(C)=O

| conformer | shape | ΔE (kcal/mol) |
| --- | --- | --- |
| 1 | C2-C3-C4-O5 173°; C3-C4-O5-C6 82°; C4-O5-C6-O7 0°; O5-C6-C8-C9 180°; C8-C9-N10-C11 -180°; hydrogen bond N10-H···O7 1.96 Å | 0.00 |
| 2 | C2-C3-C4-O5 176°; C3-C4-O5-C6 81°; C4-O5-C6-O7 0°; O5-C6-C8-C9 180°; C8-C9-N10-C11 -179°; hydrogen bond N10-H···O7 1.96 Å | 0.05 |
| 3 | C2-C3-C4-O5 -180°; C3-C4-O5-C6 180°; C4-O5-C6-O7 0°; O5-C6-C8-C9 180°; C8-C9-N10-C11 180°; hydrogen bond N10-H···O7 1.97 Å | 0.23 |
| 4 | C2-C3-C4-O5 60°; C3-C4-O5-C6 80°; C4-O5-C6-O7 1°; O5-C6-C8-C9 -179°; C8-C9-N10-C11 180°; hydrogen bond N10-H···O7 1.96 Å | 0.52 |
| 5 | C2-C3-C4-O5 66°; C3-C4-O5-C6 -176°; C4-O5-C6-O7 -1°; O5-C6-C8-C9 180°; C8-C9-N10-C11 -180°; hydrogen bond N10-H···O7 1.96 Å | 0.67 |

## C#CCCOC(=O)/C=C/[S@@](C)=O

| conformer | shape | ΔE (kcal/mol) |
| --- | --- | --- |
| 1 | C2-C3-C4-O5 175°; C3-C4-O5-C6 81°; C4-O5-C6-O7 0°; O5-C6-C8-C9 -179°; C8-C9-S10-C11 -119° | 0.00 |
| 2 | C2-C3-C4-O5 -180°; C3-C4-O5-C6 179°; C4-O5-C6-O7 0°; O5-C6-C8-C9 -179°; C8-C9-S10-C11 -119° | 0.17 |
| 3 | C2-C3-C4-O5 60°; C3-C4-O5-C6 79°; C4-O5-C6-O7 1°; O5-C6-C8-C9 -180°; C8-C9-S10-C11 -119° | 0.41 |
| 4 | C2-C3-C4-O5 -65°; C3-C4-O5-C6 177°; C4-O5-C6-O7 1°; O5-C6-C8-C9 178°; C8-C9-S10-C11 -120° | 0.66 |
| 5 | C2-C3-C4-O5 59°; C3-C4-O5-C6 79°; C4-O5-C6-O7 2°; O5-C6-C8-C9 6°; C8-C9-S10-C11 -119° | 0.80 |